Reaction enthalpies from bond strengths, computed (isolated molecules, 298.15 K, bond dissociation enthalpies in kJ/mol, ±2 kJ/mol)

COC(O)CC(N)=O + chloromethane (CCl) -> CNC(=O)CC(O)OC + hydrogen chloride (Cl): ΔH -11.0 kJ/mol
  broken: N-H in COC(O)CC(N)=O 483.5, C-Cl in chloromethane (CCl) 349.7
  formed: N-C in CNC(=O)CC(O)OC 413.1, H-Cl in hydrogen chloride (Cl) 431.1

COC(O)CCC(=O)O + water (O) -> hydrogen peroxide (OO) + COC(O)CCC=O: ΔH 370.7 kJ/mol
  broken: O-C in COC(O)CCC(=O)O 464.5, O-H in water (O) 496.4
  formed: O-O in hydrogen peroxide (OO) 209.5, C-H in COC(O)CCC=O 380.7

COC(O)CCC(C)=O + methane (C) -> CCCC(C)=O + COCO: ΔH 45.0 kJ/mol
  broken: C-C in COC(O)CCC(C)=O 383.9, C-H in methane (C) 438.0
  formed: C-C in CCCC(C)=O 374.4, C-H in COCO 402.5